Relaxed molecules, calculated positions (Å). Atoms in the order of the SMILES, hydrogens last

**COC(=O)CC(=O)O/N=C/Oc1ccccc1**

Bonds of each atom but hydrogen, with their lengths:
C1: O2 1.433, H18 1.086, H19 1.086, H20 1.084
O2: C1 1.433, C3 1.339
C3: O2 1.339, O4 1.201, C5 1.508
O4: C3 1.201
C5: C3 1.508, C6 1.506, H21 1.088, H22 1.087
C6: C5 1.506, O7 1.195, O8 1.365
O7: C6 1.195
O8: C6 1.365, N9 1.416
N9: O8 1.416, C10 1.271
C10: N9 1.271, O11 1.338, H23 1.081
O11: C10 1.338, C12 1.400
C12: O11 1.400, C13 1.383, C17 1.386
C13: C12 1.383, C14 1.391, H24 1.080
C14: C13 1.391, C15 1.390, H25 1.080
C15: C14 1.390, C16 1.392, H26 1.080
C16: C15 1.392, C17 1.389, H27 1.080
C17: C12 1.386, C16 1.389, H28 1.081

Double bonds: C3=O4, C6=O7, N9=C10
Aromatic bonds: C12:C13, C12:C17, C13:C14, C14:C15, C15:C16, C16:C17

atom x y z
C1 0.189 -1.264 -2.519
O2 0.926 -1.430 -1.301
C3 0.283 -2.140 -0.366
O4 -0.821 -2.594 -0.501
C5 1.159 -2.338 0.846
C6 0.360 -2.721 2.064
O7 0.441 -3.770 2.631
O8 -0.498 -1.788 2.571
N9 -0.501 -0.584 1.826
C10 -1.413 0.167 2.295
O11 -1.655 1.384 1.794
C12 -0.863 1.786 0.712
C13 -1.390 1.689 -0.563
C14 -0.635 2.154 -1.635
C15 0.628 2.694 -1.421
C16 1.139 2.777 -0.129
C17 0.391 2.325 0.950
H18 -0.761 -0.778 -2.318
H19 0.009 -2.229 -2.983
H20 0.812 -0.641 -3.151
H21 1.841 -3.162 0.648
H22 1.733 -1.432 1.022
H23 -2.060 -0.098 3.120
H24 -2.373 1.263 -0.703
H25 -1.036 2.094 -2.636
H26 1.211 3.055 -2.256
H27 2.118 3.201 0.040
H28 0.766 2.383 1.962

**N[C@H](F)CC=O**

Bonds of each atom but hydrogen, with their lengths:
N1: C2 1.409, H7 1.008, H8 1.010
C2: N1 1.409, F3 1.414, C4 1.514, H9 1.090
F3: C2 1.414
C4: C2 1.514, C5 1.506, H10 1.090, H11 1.093
C5: C4 1.506, O6 1.206, H12 1.105
O6: C5 1.206

Double bond: C5=O6

atom x y z
N1 1.451 0.422 -0.551
C2 0.776 -0.450 0.326
F3 0.572 -1.735 -0.227
C4 -0.588 0.064 0.734
C5 -1.539 0.365 -0.394
O6 -1.241 0.444 -1.560
H7 2.379 0.090 -0.762
H8 0.923 0.555 -1.402
H9 1.391 -0.621 1.209
H10 -1.069 -0.659 1.393
H11 -0.474 0.986 1.310
H12 -2.583 0.539 -0.078